# Calculated conformers (isolated molecules, atoms numbered as in the SMILES, hydrogens last, machine-learned potential, ±0.4 kJ/mol)

## C=C/C=C(\C(=O)OC)C(=O)C1CCC1

| conformer | shape | relative energy (kJ/mol) |
| --- | --- | --- |
| 1 | C1-C2-C3-C4 179°; C3-C4-C5-O6 -129°; C4-C5-O7-C8 -179°; C3-C4-C9-O10 3°; C4-C9-C11-C12 61° | 0.00 |
| 2 | C1-C2-C3-C4 -179°; C3-C4-C5-O6 -40°; C4-C5-O7-C8 180°; C3-C4-C9-O10 -14°; C4-C9-C11-C12 -154° | 0.15 |
| 3 | C1-C2-C3-C4 -179°; C3-C4-C5-O6 -36°; C4-C5-O7-C8 180°; C3-C4-C9-O10 -23°; C4-C9-C11-C12 -147° | 1.07 |
| 4 | C1-C2-C3-C4 -179°; C3-C4-C5-O6 -41°; C4-C5-O7-C8 179°; C3-C4-C9-O10 -10°; C4-C9-C11-C12 -58° | 3.15 |
| 5 | C1-C2-C3-C4 178°; C3-C4-C5-O6 -131°; C4-C5-O7-C8 -179°; C3-C4-C9-O10 3°; C4-C9-C11-C12 -93° | 3.87 |

## C#CC[C@](O)(CC(=O)OC)OC

| conformer | shape | relative energy (kJ/mol) |
| --- | --- | --- |
| 1 | C2-C3-C4-O5 68°; C3-C4-O5-H16 -166°; C3-C4-C6-C7 179°; C4-C6-C7-O8 -42°; C6-C7-O9-C10 178°; hydrogen bond O5-H···O8 1.91 Å | 0.00 |
| 2 | C2-C3-C4-O5 -45°; C3-C4-O5-H16 -165°; C3-C4-C6-C7 -179°; C4-C6-C7-O8 -46°; C6-C7-O9-C10 180°; hydrogen bond O5-H···O8 1.94 Å | 8.74 |

## CC#C[C@H]1CC[C@@H](c2ccc(OC)cc2)C1=O

| conformer | shape | relative energy (kJ/mol) |
| --- | --- | --- |
| 1 | C6-C7-C8-C9 -113°; C10-C11-O12-C13 -1° | 0.00 |
| 2 | C6-C7-C8-C9 -121°; C10-C11-O12-C13 0° | 0.03 |
| 3 | C6-C7-C8-C9 -107°; C10-C11-O12-C13 -178° | 0.79 |
| 4 | C6-C7-C8-C9 -2°; C10-C11-O12-C13 180° | 3.74 |
| 5 | C6-C7-C8-C9 -179°; C10-C11-O12-C13 179° | 3.79 |

## CSc1ccc(Cl)c(CCOP(C)C)n1

| conformer | shape | relative energy (kJ/mol) |
| --- | --- | --- |
| 1 | C1-S2-C3-C4 180°; C6-C8-C9-C10 -110°; C8-C9-C10-O11 62°; C9-C10-O11-P12 -141°; C10-O11-P12-C13 97° | 0.00 |
| 2 | C1-S2-C3-C4 178°; C6-C8-C9-C10 -78°; C8-C9-C10-O11 -62°; C9-C10-O11-P12 129°; C10-O11-P12-C13 153° | 0.80 |
| 3 | C1-S2-C3-C4 176°; C6-C8-C9-C10 73°; C8-C9-C10-O11 60°; C9-C10-O11-P12 91°; C10-O11-P12-C13 146° | 3.71 |
| 4 | C1-S2-C3-C4 -179°; C6-C8-C9-C10 -85°; C8-C9-C10-O11 -179°; C9-C10-O11-P12 -179°; C10-O11-P12-C13 108° | 5.90 |

## C[C@H]1C[C@H](F)[C@@H](NC(=O)c2[nH]ncc2S(=O)(=O)c2nnno2)C1

| conformer | shape | relative energy (kJ/mol) |
| --- | --- | --- |
| 1 | C4-C6-N7-C8 -86°; C6-N7-C8-O9 0°; N7-C8-C10-N11 -180°; C13-C14-S15-O16 13°; C14-S15-C18-N19 -100°; hydrogen bond N7-H···O17 1.94 Å | 0.00 |
| 2 | C4-C6-N7-C8 -81°; C6-N7-C8-O9 2°; N7-C8-C10-N11 -177°; C13-C14-S15-O16 148°; C14-S15-C18-N19 -102°; hydrogen bond N7-H···O16 1.95 Å | 0.06 |
| 3 | C4-C6-N7-C8 -173°; C6-N7-C8-O9 5°; N7-C8-C10-N11 -171°; C13-C14-S15-O16 10°; C14-S15-C18-N19 -99°; hydrogen bond N7-H···O17 1.93 Å | 2.12 |
| 4 | C4-C6-N7-C8 -138°; C6-N7-C8-O9 6°; N7-C8-C10-N11 -170°; C13-C14-S15-O16 11°; C14-S15-C18-N19 -21°; hydrogen bond N7-H···O17 1.94 Å | 2.88 |
| 5 | C4-C6-N7-C8 -81°; C6-N7-C8-O9 3°; N7-C8-C10-N11 -174°; C13-C14-S15-O16 152°; C14-S15-C18-N19 -48°; hydrogen bond N7-H···O16 1.93 Å | 3.73 |

## C[C@H]1C[C@@H](F)[C@@H](NC(=O)c2[nH]ncc2S(=O)(=O)c2nnno2)C1

| conformer | shape | relative energy (kJ/mol) |
| --- | --- | --- |
| 1 | C4-C6-N7-C8 -103°; C6-N7-C8-O9 -13°; N7-C8-C10-N11 169°; C13-C14-S15-O16 -4°; C14-S15-C18-N19 7°; hydrogen bond N7-H···O17 1.96 Å | 0.00 |
| 2 | C4-C6-N7-C8 -94°; C6-N7-C8-O9 -12°; N7-C8-C10-N11 167°; C13-C14-S15-O16 -141°; C14-S15-C18-N19 1°; hydrogen bond N7-H···O16 1.94 Å | 0.15 |
| 3 | C4-C6-N7-C8 -95°; C6-N7-C8-O9 -12°; N7-C8-C10-N11 167°; C13-C14-S15-O16 -140°; C14-S15-C18-N19 3°; hydrogen bond N7-H···O16 1.95 Å | 0.32 |
| 4 | C4-C6-N7-C8 -87°; C6-N7-C8-O9 0°; N7-C8-C10-N11 -175°; C13-C14-S15-O16 11°; C14-S15-C18-N19 -99°; hydrogen bond N7-H···O17 1.94 Å | 5.37 |